## Computed reaction enthalpies from bond strengths (isolated molecules, 298.15 K, bond dissociation enthalpies in kcal/mol, ±0.5 kcal/mol)

Cc1csc(S(C)(=O)=O)n1 + chloromethane (CCl) → methane (C) + Cc1csc(S(=O)(=O)CCl)n1: ΔH 1.2 kcal/mol
  broken: H-C in Cc1csc(S(C)(=O)=O)n1 104.7, C-Cl in chloromethane (CCl) 83.6
  formed: H-C in methane (C) 104.7, C-Cl in Cc1csc(S(=O)(=O)CCl)n1 82.4